Isomers, calculated (isolated molecules, 298.15 K):

**C15H24N2O4S (±0.3 kcal/mol)**

{"isomer": "O=C(N[C@@]12CCOC[C@@H]1CCN2)[C@@H]1COCC[C@@H]2CS[C@@]21O", "delta_h_relative_to_the_lowest_isomer_listed_kcal_per_mol": 0.0}
{"isomer": "O=C(N[C@@]12CCOC[C@@H]1CCN2)[C@H]1COCC[C@H]2CS[C@]21O", "delta_h_relative_to_the_lowest_isomer_listed_kcal_per_mol": 0.9}
{"isomer": "O=C(N[C@@]12CCOC[C@H]1CCN2)[C@@H]1COCC[C@@H]2CS[C@@]21O", "delta_h_relative_to_the_lowest_isomer_listed_kcal_per_mol": 4.9}
{"isomer": "O=C(N[C@@]12CCOC[C@@H]1CCN2)[C@@H]1COCC[C@H]2CS[C@@]21O", "delta_h_relative_to_the_lowest_isomer_listed_kcal_per_mol": 5.1}

**C12H14 (±0.5 kcal/mol)**

{"isomer": "C=C(C)c1ccc(C2CC2)cc1", "delta_h_relative_to_the_lowest_isomer_listed_kcal_per_mol": 0.0}
{"isomer": "C=Cc1ccc(C2CCC2)cc1", "delta_h_relative_to_the_lowest_isomer_listed_kcal_per_mol": 0.6}
{"isomer": "C=CCc1ccc(C2CC2)cc1", "delta_h_relative_to_the_lowest_isomer_listed_kcal_per_mol": 4.3}
{"isomer": "C#Cc1ccc(C(C)(C)C)cc1", "delta_h_relative_to_the_lowest_isomer_listed_kcal_per_mol": 5.2}
{"isomer": "C#CCc1ccc(C(C)C)cc1", "delta_h_relative_to_the_lowest_isomer_listed_kcal_per_mol": 8.6}
{"isomer": "c1cc(C2CC2)ccc1C1CC1", "delta_h_relative_to_the_lowest_isomer_listed_kcal_per_mol": 9.7}

**C11H17F3O2S (±0.7 kcal/mol)**

{"isomer": "CO[C@@H]1CC[C@@H]2CS[C@@H](OC(F)(F)F)C[C@H]2C1", "delta_h_relative_to_the_lowest_isomer_listed_kcal_per_mol": 0.0}
{"isomer": "CS[C@@]1(C)C[C@@](O)(F)C[C@@](C=O)(C(F)F)[C@@H]1C", "delta_h_relative_to_the_lowest_isomer_listed_kcal_per_mol": 2.3}
{"isomer": "C[C@@H]1C[C@H]2CC[C@@]2(OC(F)(F)F)SC[C@@H]1CO", "delta_h_relative_to_the_lowest_isomer_listed_kcal_per_mol": 15.0}
{"isomer": "C[C@@]1(CCC[C@@H]2CCCS2)O[C@H]1OC(F)(F)F", "delta_h_relative_to_the_lowest_isomer_listed_kcal_per_mol": 15.2}
{"isomer": "C=C[C@@]1(OCC)CCSC[C@@H](OC(F)(F)F)C1", "delta_h_relative_to_the_lowest_isomer_listed_kcal_per_mol": 20.8}

**C14H13F4N3O2 (±0.3 kcal/mol)**

{"isomer": "C[C@@H](c1cnon1)[C@@H]1CC[C@@H](F)c2ccnc(OC(F)(F)F)c21", "delta_h_relative_to_the_lowest_isomer_listed_kcal_per_mol": 0.0}
{"isomer": "C[C@@H](c1cnon1)[C@@H]1CC[C@H](F)c2ccnc(OC(F)(F)F)c21", "delta_h_relative_to_the_lowest_isomer_listed_kcal_per_mol": 0.3}
{"isomer": "C[C@@H](c1cnon1)[C@H]1CC[C@H](F)c2ccnc(OC(F)(F)F)c21", "delta_h_relative_to_the_lowest_isomer_listed_kcal_per_mol": 0.7}
{"isomer": "C[C@@H](c1cnon1)[C@H]1CC[C@@H](F)c2ccnc(OC(F)(F)F)c21", "delta_h_relative_to_the_lowest_isomer_listed_kcal_per_mol": 0.9}

**C13H21NO2S3 (±0.8 kcal/mol)**

{"isomer": "O=C(N[C@@H]1CCO[C@@H]2SCSC[C@H]21)[C@@H]1CCCCS1", "delta_h_relative_to_the_lowest_isomer_listed_kcal_per_mol": 0.0}
{"isomer": "C1CO[C@@H]2CN[C@@H](S[C@@H]3CC[C@H]4SCO[C@H]43)S[C@@H]2C1", "delta_h_relative_to_the_lowest_isomer_listed_kcal_per_mol": 23.4}
{"isomer": "O=S(=O)([C@@H]1CS[C@H]2CCN[C@H]21)[C@H]1C[C@@H]2C[C@@H]2CCS1", "delta_h_relative_to_the_lowest_isomer_listed_kcal_per_mol": 37.9}

**C8H10O2S (±0.2 kcal/mol)**

{"isomer": "C=C/C=C(\\SC)C(=O)[C@@H]1CO1", "delta_h_relative_to_the_lowest_isomer_listed_kcal_per_mol": 0.0}
{"isomer": "C=C/C=C(/SC)C(=O)[C@@H]1CO1", "delta_h_relative_to_the_lowest_isomer_listed_kcal_per_mol": 1.3}

**C15H19N5O2S (±0.3 kcal/mol)**

{"isomer": "O=S(=O)(Nc1nncc2ccccc12)[C@@]12CCC[C@@H]1CNCN2", "delta_h_relative_to_the_lowest_isomer_listed_kcal_per_mol": 0.0}
{"isomer": "O=S(=O)(Nc1nncc2ccccc12)[C@@]12CCC[C@H]1CNCN2", "delta_h_relative_to_the_lowest_isomer_listed_kcal_per_mol": 7.1}

**C20H35NO (±0.3 kcal/mol)**

{"isomer": "O=C(N[C@@H]1CCCC[C@@H]2CCCC[C@H]2C1)C1CCCCCC1", "delta_h_relative_to_the_lowest_isomer_listed_kcal_per_mol": 0.0}
{"isomer": "O=C(N[C@@H]1CCCC[C@H]2CCCC[C@H]2C1)C1CCCCCC1", "delta_h_relative_to_the_lowest_isomer_listed_kcal_per_mol": 0.2}
{"isomer": "O=C(N[C@@H]1CCCC[C@H]2CCCC[C@@H]2C1)C1CCCCCC1", "delta_h_relative_to_the_lowest_isomer_listed_kcal_per_mol": 1.2}
{"isomer": "O=C(N[C@@H]1CCCC[C@@H]2CCCC[C@@H]2C1)C1CCCCCC1", "delta_h_relative_to_the_lowest_isomer_listed_kcal_per_mol": 4.9}